Calculated positions (Å), relaxed molecules. Atoms in the order of the SMILES, hydrogens last

## NCCC(=O)/C=C/[SiH3]

Bonds of each atom but hydrogen, with their lengths:
N1: C2 1.460, H9 1.011, H10 1.010
C2: N1 1.460, C3 1.517, H11 1.095, H12 1.090
C3: C2 1.517, C4 1.512, H13 1.094, H14 1.092
C4: C3 1.512, O5 1.217, C6 1.486
O5: C4 1.217
C6: C4 1.486, C7 1.342, H15 1.085
C7: C6 1.342, Si8 1.859, H16 1.086
Si8: C7 1.859, H17 1.476, H18 1.474, H19 1.476

Angles: N1–C2–C3 110°, C2–C3–C4 113°, C3–C4–O5 122°, C3–C4–C6 119°, O5–C4–C6 119°, C4–C6–C7 125°, C6–C7–Si8 122°

C6=C7 E: C4 and Si8 on opposite sides

atom x y z
N1 1.721 -0.523 2.701
C2 2.159 0.195 1.508
C3 0.975 0.479 0.603
C4 0.393 -0.778 -0.002
O5 0.872 -1.875 0.219
C6 -0.785 -0.675 -0.902
C7 -1.417 0.465 -1.221
Si8 -2.885 0.505 -2.361
H9 1.507 -1.478 2.447
H10 2.469 -0.561 3.379
H11 2.924 -0.339 0.935
H12 2.588 1.146 1.823
H13 1.265 1.143 -0.216
H14 0.193 0.990 1.169
H15 -1.110 -1.631 -1.299
H16 -1.048 1.390 -0.789
H17 -4.046 1.105 -1.675
H18 -3.198 -0.877 -2.766
H19 -2.580 1.320 -3.553

## CCC[C@@](N)(C#N)C(C)(C)C

Bonds of each atom but hydrogen, with their lengths:
C1: C2 1.523, H12 1.091, H13 1.088, H14 1.090
C2: C1 1.523, C3 1.526, H15 1.091, H16 1.091
C3: C2 1.526, C4 1.535, H17 1.090, H18 1.090
C4: C3 1.535, N5 1.462, C6 1.488, C8 1.565
N5: C4 1.462, H19 1.013, H20 1.011
C6: C4 1.488, N7 1.158
N7: C6 1.158
C8: C4 1.565, C9 1.527, C10 1.532, C11 1.530
C9: C8 1.527, H21 1.088, H22 1.089, H23 1.091
C10: C8 1.532, H24 1.089, H25 1.091, H26 1.090
C11: C8 1.530, H27 1.089, H28 1.090, H29 1.089

Angles: C1–C2–C3 111°, C2–C3–C4 115°, C3–C4–N5 108°, C3–C4–C6 108°, C3–C4–C8 113°, N5–C4–C6 110°, N5–C4–C8 109°, C6–C4–C8 108°, C4–C6–N7 178°, C4–C8–C9 110°, C4–C8–C10 109°, C4–C8–C11 111°, C9–C8–C10 109°, C9–C8–C11 109°, C10–C8–C11 108°

atom x y z
C1 0.881 -2.640 2.374
C2 0.227 -1.291 2.107
C3 0.246 -0.953 0.619
C4 -0.242 0.461 0.274
N5 -1.627 0.593 0.723
C6 0.630 1.431 0.991
N7 1.276 2.195 1.574
C8 -0.159 0.777 -1.257
C9 -0.946 -0.262 -2.053
C10 -0.758 2.161 -1.524
C11 1.295 0.786 -1.733
H12 1.929 -2.628 2.070
H13 0.842 -2.895 3.431
H14 0.383 -3.434 1.818
H15 0.746 -0.514 2.670
H16 -0.801 -1.322 2.472
H17 1.264 -1.074 0.250
H18 -0.389 -1.659 0.084
H19 -1.936 1.554 0.642
H20 -1.696 0.351 1.702
H21 -0.451 -1.231 -2.055
H22 -1.951 -0.382 -1.652
H23 -1.024 0.068 -3.090
H24 -0.591 2.432 -2.565
H25 -0.294 2.927 -0.901
H26 -1.835 2.172 -1.358
H27 1.883 1.544 -1.217
H28 1.318 1.011 -2.799
H29 1.776 -0.181 -1.593

## NCc1cccc(OP(=O)(O)O)c1

Bonds of each atom but hydrogen, with their lengths:
N1: C2 1.461, H14 1.012, H15 1.011
C2: N1 1.461, C3 1.507, H16 1.092, H17 1.095
C3: C2 1.507, C4 1.394, C13 1.393
C4: C3 1.394, C5 1.390, H18 1.079
C5: C4 1.390, C6 1.391, H19 1.081
C6: C5 1.391, C7 1.384, H20 1.080
C7: C6 1.384, O8 1.396, C13 1.388
O8: C7 1.396, P9 1.575
P9: O8 1.575, O10 1.456, O11 1.577, O12 1.575
O10: P9 1.456
O11: P9 1.577, H21 0.960
O12: P9 1.575, H22 0.961
C13: C3 1.393, C7 1.388, H23 1.081

Angles: N1–C2–C3 111°, C2–C3–C4 121°, C2–C3–C13 120°, C4–C3–C13 119°, C3–C4–C5 120°, C4–C5–C6 121°, C5–C6–C7 118°, C6–C7–O8 117°, C6–C7–C13 122°, O8–C7–C13 121°, C7–O8–P9 121°, O8–P9–O10 118°, O8–P9–O11 102°, O8–P9–O12 100°, O10–P9–O11 115°, O10–P9–O12 115°, O11–P9–O12 104°, C3–C13–C7 119°

atom x y z
N1 -3.573 0.859 0.914
C2 -2.637 -0.123 0.373
C3 -1.209 0.306 0.595
C4 -0.823 0.913 1.789
C5 0.503 1.277 1.993
C6 1.462 1.037 1.015
C7 1.063 0.434 -0.165
O8 2.037 0.250 -1.148
P9 2.292 -1.168 -1.784
O10 1.202 -1.795 -2.518
O11 2.828 -1.990 -0.549
O12 3.582 -0.868 -2.636
C13 -0.257 0.073 -0.395
H14 -3.515 1.720 0.386
H15 -4.522 0.522 0.827
H16 -2.810 -1.063 0.902
H17 -2.776 -0.329 -0.693
H18 -1.570 1.106 2.544
H19 0.796 1.748 2.921
H20 2.498 1.309 1.150
H21 2.574 -2.914 -0.611
H22 3.387 -0.911 -3.576
H23 -0.528 -0.390 -1.334

## CP(C)[C@@H](CCl)N=O

Bonds of each atom but hydrogen, with their lengths:
C1: P2 1.835, H9 1.089, H10 1.091, H11 1.089
P2: C1 1.835, C3 1.836, C4 1.878
C3: P2 1.836, H12 1.089, H13 1.087, H14 1.089
C4: P2 1.878, C5 1.517, N7 1.467, H15 1.091
C5: C4 1.517, Cl6 1.780, H16 1.086, H17 1.085
Cl6: C5 1.780
N7: C4 1.467, O8 1.215
O8: N7 1.215

Angles: C1–P2–C3 100°, C1–P2–C4 101°, C3–P2–C4 100°, P2–C4–C5 112°, P2–C4–N7 108°, C5–C4–N7 113°, C4–C5–Cl6 110°, C4–N7–O8 114°

C4 [C@@H]: H15, C5, N7 clockwise seen from P2

atom x y z
C1 -1.252 0.704 -1.098
P2 0.535 0.689 -0.681
C3 1.135 -0.611 -1.831
C4 0.509 -0.273 0.932
C5 0.025 0.569 2.098
Cl6 1.277 1.741 2.575
N7 -0.291 -1.483 0.714
O8 -1.397 -1.440 1.215
H9 -1.703 -0.286 -1.148
H10 -1.352 1.189 -2.070
H11 -1.797 1.310 -0.376
H12 1.143 -0.189 -2.835
H13 0.522 -1.509 -1.822
H14 2.160 -0.873 -1.574
H15 1.536 -0.609 1.084
H16 -0.181 -0.058 2.960
H17 -0.873 1.130 1.859

## CP(C)COC(=O)/C=C\c1ccc(Cl)cc1

Bonds of each atom but hydrogen, with their lengths:
C1: P2 1.834, H17 1.090, H18 1.090, H19 1.090
P2: C1 1.834, C3 1.834, C4 1.840
C3: P2 1.834, H20 1.089, H21 1.088, H22 1.090
C4: P2 1.840, O5 1.440, H23 1.092, H24 1.090
O5: C4 1.440, C6 1.342
C6: O5 1.342, O7 1.206, C8 1.484
O7: C6 1.206
C8: C6 1.484, C9 1.339, H25 1.081
C9: C8 1.339, C10 1.472, H26 1.084
C10: C9 1.472, C11 1.395, C16 1.397
C11: C10 1.395, C12 1.389, H27 1.082
C12: C11 1.389, C13 1.388, H28 1.080
C13: C12 1.388, Cl14 1.729, C15 1.389
Cl14: C13 1.729
C15: C13 1.389, C16 1.388, H29 1.079
C16: C10 1.397, C15 1.388, H30 1.082

Angles: C1–P2–C3 100°, C1–P2–C4 100°, C3–P2–C4 99°, P2–C4–O5 111°, C4–O5–C6 116°, O5–C6–O7 124°, O5–C6–C8 112°, O7–C6–C8 124°, C6–C8–C9 126°, C8–C9–C10 127°, C9–C10–C11 120°, C9–C10–C16 121°, C11–C10–C16 119°, C10–C11–C12 121°, C11–C12–C13 119°, C12–C13–Cl14 119°, C12–C13–C15 121°, Cl14–C13–C15 119°, C13–C15–C16 119°, C10–C16–C15 121°

C8=C9 Z: C6 and C10 on the same side

atom x y z
C1 1.811 -0.347 1.289
P2 1.090 -1.835 2.083
C3 1.393 -3.069 0.760
C4 -0.697 -1.516 1.784
O5 -0.947 -1.207 0.400
C6 -2.239 -1.088 0.057
O7 -3.160 -1.291 0.808
C8 -2.403 -0.714 -1.370
C9 -1.731 0.254 -2.005
C10 -0.758 1.183 -1.408
C11 0.400 1.522 -2.109
C12 1.339 2.389 -1.565
C13 1.100 2.944 -0.315
Cl14 2.264 4.021 0.375
C15 -0.061 2.651 0.389
C16 -0.983 1.772 -0.161
H17 1.604 0.533 1.898
H18 1.420 -0.186 0.284
H19 2.893 -0.469 1.239
H20 2.461 -3.277 0.712
H21 1.051 -2.716 -0.211
H22 0.883 -4.001 1.005
H23 -1.030 -0.680 2.402
H24 -1.281 -2.390 2.072
H25 -3.169 -1.272 -1.891
H26 -1.935 0.396 -3.060
H27 0.579 1.089 -3.084
H28 2.243 2.637 -2.101
H29 -0.237 3.111 1.349
H30 -1.896 1.556 0.377

## COCC/C(=N\CCO)OC

Bonds of each atom but hydrogen, with their lengths:
C1: O2 1.411, H12 1.092, H13 1.086, H14 1.092
O2: C1 1.411, C3 1.415
C3: O2 1.415, C4 1.518, H15 1.092, H16 1.096
C4: C3 1.518, C5 1.505, H17 1.086, H18 1.091
C5: C4 1.505, N6 1.264, O10 1.353
N6: C5 1.264, C7 1.450
C7: N6 1.450, C8 1.521, H19 1.091, H20 1.094
C8: C7 1.521, O9 1.412, H21 1.090, H22 1.094
O9: C8 1.412, H23 0.964
O10: C5 1.353, C11 1.424
C11: O10 1.424, H24 1.084, H25 1.088, H26 1.088

Angles: C1–O2–C3 112°, O2–C3–C4 108°, C3–C4–C5 111°, C4–C5–N6 130°, C4–C5–O10 109°, N6–C5–O10 120°, C5–N6–C7 122°, N6–C7–C8 112°, C7–C8–O9 113°, C5–O10–C11 116°

C5=N6 E: O10 and C7 on opposite sides

atom x y z
C1 2.180 0.052 2.211
O2 1.015 -0.083 1.427
C3 0.735 -1.434 1.115
C4 -0.498 -1.463 0.230
C5 -0.293 -0.604 -0.989
N6 -0.970 0.369 -1.429
C7 -2.174 0.823 -0.760
C8 -1.889 1.964 0.205
O9 -1.324 1.531 1.425
O10 0.822 -1.006 -1.642
C11 1.163 -0.253 -2.802
H12 2.079 -0.485 3.157
H13 2.314 1.111 2.411
H14 3.052 -0.330 1.676
H15 1.588 -1.876 0.596
H16 0.551 -1.998 2.036
H17 -1.360 -1.118 0.793
H18 -0.673 -2.492 -0.087
H19 -2.849 1.192 -1.533
H20 -2.699 0.032 -0.217
H21 -2.830 2.448 0.465
H22 -1.251 2.701 -0.292
H23 -0.457 1.138 1.270
H24 2.064 -0.714 -3.191
H25 1.343 0.788 -2.542
H26 0.361 -0.294 -3.536

## N#Cc1ccc(-c2cccnc2CC(=O)O)cc1

Bonds of each atom but hydrogen, with their lengths:
N1: C2 1.159
C2: N1 1.159, C3 1.434
C3: C2 1.434, C4 1.395, C18 1.396
C4: C3 1.395, C5 1.386, H19 1.080
C5: C4 1.386, C6 1.396, H20 1.082
C6: C5 1.396, C7 1.480, C17 1.399
C7: C6 1.480, C8 1.399, C12 1.401
C8: C7 1.399, C9 1.384, H21 1.082
C9: C8 1.384, C10 1.387, H22 1.079
C10: C9 1.387, N11 1.331, H23 1.082
N11: C10 1.331, C12 1.342
C12: C7 1.401, N11 1.342, C13 1.505
C13: C12 1.505, C14 1.523, H24 1.091, H25 1.083
C14: C13 1.523, O15 1.201, O16 1.338
O15: C14 1.201
O16: C14 1.338, H26 0.977
C17: C6 1.399, C18 1.386, H27 1.081
C18: C3 1.396, C17 1.386, H28 1.081

Angles: N1–C2–C3 180°, C2–C3–C4 120°, C2–C3–C18 120°, C4–C3–C18 120°, C3–C4–C5 120°, C4–C5–C6 121°, C5–C6–C7 120°, C5–C6–C17 119°, C7–C6–C17 121°, C6–C7–C8 119°, C6–C7–C12 123°, C8–C7–C12 117°, C7–C8–C9 120°, C8–C9–C10 118°, C9–C10–N11 123°, C10–N11–C12 119°, C7–C12–N11 122°, C7–C12–C13 124°, N11–C12–C13 114°, C12–C13–C14 112°, C13–C14–O15 123°, C13–C14–O16 115°, O15–C14–O16 122°, C6–C17–C18 120°, C3–C18–C17 120°

atom x y z
N1 -0.612 5.972 1.089
C2 -0.393 4.857 0.861
C3 -0.114 3.480 0.574
C4 0.845 3.152 -0.385
C5 1.112 1.820 -0.659
C6 0.432 0.801 0.011
C7 0.764 -0.613 -0.275
C8 2.102 -1.020 -0.270
C9 2.426 -2.347 -0.490
C10 1.393 -3.249 -0.700
N11 0.114 -2.881 -0.737
C12 -0.202 -1.591 -0.546
C13 -1.675 -1.301 -0.648
C14 -2.459 -1.937 0.492
O15 -3.203 -1.319 1.204
O16 -2.268 -3.253 0.642
C17 -0.526 1.141 0.972
C18 -0.800 2.471 1.252
H19 1.368 3.938 -0.910
H20 1.847 1.566 -1.412
H21 2.875 -0.291 -0.066
H22 3.452 -2.682 -0.479
H23 1.592 -4.302 -0.847
H24 -2.037 -1.742 -1.578
H25 -1.892 -0.240 -0.656
H26 -1.542 -3.529 0.050
H27 -1.059 0.369 1.510
H28 -1.539 2.729 1.997

## S/C=C/C=C\C=C\c1ccc(Cl)cc1

Bonds of each atom but hydrogen, with their lengths:
S1: C2 1.743, H15 1.337
C2: S1 1.743, C3 1.345, H16 1.083
C3: C2 1.345, C4 1.445, H17 1.083
C4: C3 1.445, C5 1.352, H18 1.084
C5: C4 1.352, C6 1.444, H19 1.084
C6: C5 1.444, C7 1.348, H20 1.083
C7: C6 1.348, C8 1.459, H21 1.085
C8: C7 1.459, C9 1.401, C14 1.398
C9: C8 1.401, C10 1.386, H22 1.080
C10: C9 1.386, C11 1.391, H23 1.079
C11: C10 1.391, Cl12 1.731, C13 1.386
Cl12: C11 1.731
C13: C11 1.386, C14 1.389, H24 1.080
C14: C8 1.398, C13 1.389, H25 1.083

Angles: S1–C2–C3 127°, C2–C3–C4 122°, C3–C4–C5 126°, C4–C5–C6 126°, C5–C6–C7 122°, C6–C7–C8 127°, C7–C8–C9 123°, C7–C8–C14 119°, C9–C8–C14 118°, C8–C9–C10 121°, C9–C10–C11 119°, C10–C11–Cl12 119°, C10–C11–C13 121°, Cl12–C11–C13 120°, C11–C13–C14 119°, C8–C14–C13 122°

C2=C3 E: S1 and C4 on opposite sides
C4=C5 Z: C3 and C6 on the same side
C6=C7 E: C5 and C8 on opposite sides

atom x y z
S1 5.481 -0.981 2.078
C2 3.924 -0.677 2.801
C3 2.754 -0.484 2.167
C4 1.525 -0.240 2.887
C5 0.306 -0.028 2.341
C6 -0.004 -0.001 0.931
C7 -1.248 0.237 0.470
C8 -1.666 0.293 -0.927
C9 -0.802 0.035 -1.999
C10 -1.244 0.102 -3.311
C11 -2.571 0.431 -3.568
Cl12 -3.127 0.511 -5.205
C13 -3.452 0.694 -2.531
C14 -2.993 0.621 -1.222
H15 5.072 -0.954 0.805
H16 3.969 -0.654 3.883
H17 2.731 -0.511 1.085
H18 1.604 -0.225 3.968
H19 -0.526 0.145 3.014
H20 0.802 -0.174 0.229
H21 -2.032 0.415 1.199
H22 0.230 -0.226 -1.814
H23 -0.573 -0.100 -4.132
H24 -4.479 0.949 -2.746
H25 -3.679 0.825 -0.409